Computed bonds broken and formed (isolated molecules, 298.15 K, bond dissociation enthalpies in kcal/mol, ±0.5 kcal/mol)

COC(C)CNC(C)=O + [H][H] → COCCNC(C)=O + C: ΔH -9.1 kcal/mol
  broken: C-C in COC(C)CNC(C)=O 87.6, H-H in [H][H] 104.1
  formed: C-H in COCCNC(C)=O 96.1, C-H in C 104.7